**Enthalpies of isomers, computed (isolated molecules, 298.15 K, from a machine-learned potential, ±1.5 kJ/mol)**

**C12H21BO5S**

isomer: relative enthalpy (kJ/mol)
- CCO[C@]12CCCC[C@H]1[C@@H](C(=O)OB(O)O)CCS2: 34.6
- CCO[C@]12CCCC[C@@H]1[C@H](C(=O)OB(O)O)CCS2: 34.6
- CCO[C@]12CCCC[C@@H]1[C@@H](C(=O)OB(O)O)CCS2: 21.5
- CCO[C@]12CCCC[C@H]1[C@H](C(=O)OB(O)O)CCS2: 0.0

**C6H14ClO2P**

- COC(CCl)(OC)P(C)C: 99.9
- COC(Cl)(CP(C)C)OC: 52.7
- CO[C@](O)(CCl)CP(C)C: 18.1
- CP(C)[C@H](O)[C@@H](O)CCCl: 8.8
- CP(C)C[C@H](O)[C@H](O)CCl: 0.0